# Vibrations, computed (isolated molecules, harmonic)

## S[C@H]1O[C@H]1Br, C2H3BrOS

Harmonic vibrations (cm^-1): 150, 216, 300, 380, 436, 612, 723, 778, 945, 976, 1108, 1130, 1273, 1307, 1398, 2693, 3151, 3177
Zero-point energy: 1.286 eV
Entropy at 298.15 K (vibrations below 60 cm^-1 counted as 60): 327.8 J/(mol K)
Rotational constants (GHz): 4.857, 1.490, 1.210

## C=C(C)/C=C/C=C/O, C7H10O

Harmonic vibrations (cm^-1): 82, 102, 130, 213, 219, 257, 326, 336, 452, 453, 484, 517, 616, 708, 832, 857, 874, 900, 938, 996, 1000, 1038, 1068, 1124, 1184, 1209, 1304, 1324, 1338, 1352, 1402, 1417, 1450, 1490, 1506, 1645, 1680, 1705, 3034, 3096, 3132, 3141, 3142, 3146, 3161, 3208, 3236, 3824
Zero-point energy: 4.132 eV
Entropy at 298.15 K (vibrations below 60 cm^-1 counted as 60): 386.5 J/(mol K)
Rotational constants (GHz): 7.458, 0.709, 0.650

## COCC(=O)C[S@](C)=O, C5H10O3S

Harmonic vibrations (cm^-1): 28, 49, 92, 123, 172, 180, 212, 240, 294, 317, 373, 395, 486, 502, 586, 670, 698, 819, 883, 957, 986, 1008, 1020, 1096, 1138, 1168, 1188, 1220, 1239, 1261, 1293, 1343, 1402, 1438, 1454, 1463, 1469, 1490, 1504, 1515, 1762, 2998, 3010, 3048, 3059, 3078, 3088, 3147, 3154, 3162, 3166
Zero-point energy: 4.119 eV
Entropy at 298.15 K (vibrations below 60 cm^-1 counted as 60): 431.9 J/(mol K)
Rotational constants (GHz): 1.982, 1.069, 0.809

## CN(C)C[N+](=O)[O-], C3H8N2O2

Harmonic vibrations (cm^-1): 30, 130, 170, 251, 259, 360, 376, 423, 507, 584, 780, 850, 896, 1036, 1078, 1106, 1132, 1194, 1203, 1343, 1363, 1366, 1398, 1455, 1468, 1487, 1492, 1503, 1509, 1530, 1602, 2992, 2995, 3091, 3092, 3101, 3136, 3138, 3181
Zero-point energy: 3.385 eV
Entropy at 298.15 K (vibrations below 60 cm^-1 counted as 60): 358.6 J/(mol K)
Rotational constants (GHz): 4.162, 2.236, 1.782

## CC(C)CNC(=O)OCC#N, C7H12N2O2

Harmonic vibrations (cm^-1): 30, 32, 65, 67, 81, 214, 227, 235, 254, 278, 311, 329, 371, 406, 418, 448, 540, 638, 691, 786, 834, 859, 924, 934, 955, 970, 990, 1047, 1066, 1159, 1174, 1195, 1207, 1261, 1310, 1319, 1344, 1384, 1404, 1406, 1413, 1427, 1473, 1481, 1496, 1502, 1512, 1520, 1561, 1808, 2301, 3024, 3028, 3040, 3055, 3098, 3098, 3103, 3114, 3116, 3119, 3158, 3668
Zero-point energy: 5.224 eV
Entropy at 298.15 K (vibrations below 60 cm^-1 counted as 60): 466.7 J/(mol K)
Rotational constants (GHz): 2.049, 0.520, 0.485

## C#C[C@]1(N(C)C(C)C)CCC[C@H](S)C1, C12H21NS

Harmonic vibrations (cm^-1): 62, 70, 89, 120, 154, 181, 197, 220, 227, 242, 251, 272, 287, 300, 304, 342, 364, 388, 403, 441, 458, 480, 523, 546, 589, 620, 635, 642, 662, 692, 798, 828, 862, 883, 913, 928, 942, 956, 958, 976, 1002, 1050, 1063, 1085, 1103, 1114, 1139, 1155, 1158, 1188, 1201, 1222, 1246, 1267, 1286, 1312, 1327, 1348, 1355, 1367, 1380, 1384, 1393, 1398, 1404, 1419, 1461, 1474, 1481, 1490, 1493, 1497, 1503, 1510, 1514, 1523, 1531, 2162, 2728, 2977, 3007, 3035, 3038, 3043, 3044, 3049, 3057, 3087, 3087, 3097, 3097, 3105, 3108, 3117, 3122, 3124, 3133, 3141, 3457
Zero-point energy: 8.398 eV
Entropy at 298.15 K (vibrations below 60 cm^-1 counted as 60): 511.4 J/(mol K)
Rotational constants (GHz): 1.007, 0.421, 0.384